Calculated enthalpies of isomers (gas phase, 298.15 K)

**C16H27N3O4S (±1 kcal/mol)**

isomer: ΔH relative to the lowest isomer listed (kcal/mol)
C[C@@H]1C[C@@H](S[C@H]2C[C@@H](C)[C@H](O)[C@](O)(NO)C[C@@H]2C#N)C[C@H]1/C=N/O: 20.3
CS(=O)(=O)[C@@H]1CCC[C@@H](OC[C@H]2CC[C@H](Cc3nnno3)C2)CC1: 7.4
NC(=O)ON[C@@]1(/C=C\[C@@H]2CCCN2)C[C@@H]1S(=O)(=O)C1CCCCC1: 6.4
CO[C@@H](N[C@@H](C)[C@@H]1CC[C@@H](S(C)(=O)=O)C1)[C@H]1CCc2onnc2C1: 0.0

**C16H22N2OS2 (±0.3 kcal/mol)**

C=C[C@@H]1C[C@H](C)S[C@@](S)(Cc2ccc(C(N)=O)nc2C)C1: 4.6
C=C[C@@H]1C[C@@H](C)S[C@@](S)(Cc2ccc(C(N)=O)nc2C)C1: 3.4
C=C[C@@H]1C[C@@H](C)S[C@](S)(Cc2ccc(C(N)=O)nc2C)C1: 3.1
C=C[C@@H]1C[C@H](C)S[C@](S)(Cc2ccc(C(N)=O)nc2C)C1: 0.0

**C12H17NO (±0.2 kcal/mol)**

OCC[C@@H]1CC[C@H](c2ccncc2)C1: 0.2
OCC[C@@H]1CC[C@@H](c2ccncc2)C1: 0.0

**C11H14F3NO2 (±0.7 kcal/mol)**

CN(C)c1cccc(CCO)c1OC(F)(F)F: 19.6
N#C[C@@H]1CC[C@]2(OC(F)(F)F)CCCC[C@H]2O1: 6.5
CC(=O)Nc1oc(C(C)(C)C)cc1C(F)(F)F: 0.0

**C12H11FO2 (±0.2 kcal/mol)**

O=C(/C=C\c1ccc(F)cc1)C[C@@H]1CO1: 5.0
O=C(/C=C/c1ccc(F)cc1)C[C@@H]1CO1: 0.0

**C9H5F4N3O3 (±0.8 kcal/mol)**

CNc1c(C(=O)OC(F)(F)F)cc2onnc2c1F: 15.1
N#Cc1c(C(F)(F)F)nnc(F)c1C[C@@H](O)C(=O)O: 0.0

**C19H18N4 (±0.3 kcal/mol)**

C[C@H](c1cc[nH]n1)[C@@H](C)c1cccc2c1ccc1nnccc12: 0.7
C[C@@H](c1cc[nH]n1)[C@@H](C)c1cccc2c1ccc1nnccc12: 0.0

**C11H21N5O3 (±0.3 kcal/mol)**

NC(=O)[C@@H]1C[C@@H](N)OC[C@H]2CCCN[C@@]2(/C=N\O)N1: 7.6
NC(=O)[C@@H]1C[C@@H](N)OC[C@@H]2CCCN[C@]2(/C=N\O)N1: 3.5
NC(=O)[C@@H]1C[C@H](N)OC[C@@H]2CCCN[C@@]2(/C=N/O)N1: 0.1
NC(=O)[C@@H]1C[C@H](N)OC[C@@H]2CCCN[C@]2(/C=N/O)N1: 0.0